Calculated molecules in contact (gas phase, best geometry found, against the relaxed molecules far apart, ±0.4 kJ/mol):

pair: energy gained on contact (kJ/mol), closest contact
- CC#C/C=C/Br with CC#N: 17.8, H···N 2.50 Å